**Bond dissociation enthalpy by substituent, calculated (gas phase, 298.15 K, from a machine-learned potential, ±2 kJ/mol)**

| substituent | molecule | product | bond dissociation enthalpy (kJ/mol) |
| --- | --- | --- | --- |
| 2-oxopropyl | CC(=O)CC(C[SiH3])OC(C)=O | CC(=O)C[CH]C[SiH3] + CC([O])=O | 367.9 |
| dihydroxyboryl | CC(=O)OC(C[SiH3])B(O)O | CC([O])=O + OB(O)[CH]C[SiH3] | 336.9 |
| cyano | CC(=O)OC(C#N)C[SiH3] | CC([O])=O + N#C[CH]C[SiH3] | 315.1 |
| methylthio | CSC(C[SiH3])OC(C)=O | CS[CH]C[SiH3] + CC([O])=O | 341.8 |
| H | CC(=O)OCC[SiH3] | CC([O])=O + [CH2]C[SiH3] | 364.6 |
| mercapto | CC(=O)OC(S)C[SiH3] | CC([O])=O + [SiH3]C[CH]S | 349.8 |
| isopropyl | CC(=O)OC(C[SiH3])C(C)C | CC([O])=O + CC(C)[CH]C[SiH3] | 371.4 |